Computed heats of reaction (isolated molecules, 298.15 K, from a machine-learned potential, ±0.03 eV)

| reaction | type | ΔH (eV) | ΔG (eV) |
| --- | --- | --- | --- |
| N#Cc1cccc2cc(C3CC3)[nH]c12 + ClCl (chlorine) → N#Cc1c(Cl)ccc2cc(C3CC3)[nH]c12 + Cl (hydrogen chloride) | chlorination of the aromatic ring | -1.219 | -1.198 |
| N#Cc1cccc2cc(C3CC3)[nH]c12 + C (methane) → C#N (hydrogen cyanide) + Cc1cccc2cc(C3CC3)[nH]c12 | exchange of groups with methane | 0.445 | 0.412 |
| N#Cc1cccc2cc(C3CC3)[nH]c12 + [H][H] (hydrogen) → CC(C)c1cc2cccc(C#N)c2[nH]1 | opening of the three-membered ring with hydrogen | -1.632 | -1.288 |
| N#Cc1cccc2cc(C3CC3)[nH]c12 + ClCl (chlorine) → N#Cc1cccc2cc(C3CC3Cl)[nH]c12 + Cl (hydrogen chloride) | chlorination of a saturated carbon | -1.223 | -1.196 |
| N#Cc1cccc2cc(CO)[nH]c12 + C (methane) → C#N (hydrogen cyanide) + Cc1cccc2cc(CO)[nH]c12 | exchange of groups with methane | 0.477 | 0.444 |
| N#Cc1cccc2cc(CO)[nH]c12 + C (methane) → CO (methanol) + Cc1cc2cccc(C#N)c2[nH]1 | exchange of groups with methane | 0.190 | 0.098 |
| N#Cc1cccc2cc(CO)[nH]c12 + O (water) → NC(=O)c1cccc2cc(CO)[nH]c12 | addition of water to the C≡N bond | -0.888 | -0.387 |
| N#Cc1cccc2cc(CO)[nH]c12 + ClCl (chlorine) → N#Cc1cccc2cc(C(O)Cl)[nH]c12 + Cl (hydrogen chloride) | chlorination of a saturated carbon | -1.372 | -1.328 |
| N#Cc1cccc2cc([N+](=O)[O-])[nH]c12 + O[N+](=O)[O-] (nitric acid) → N#Cc1cc([N+](=O)[O-])cc2cc([N+](=O)[O-])[nH]c12 + O (water) | nitration of the aromatic ring with nitric acid | -1.206 | -1.146 |
| N#Cc1cccc2cc([N+](=O)[O-])[nH]c12 + ClCl (chlorine) → N#Cc1cccc2c(Cl)c([N+](=O)[O-])[nH]c12 + Cl (hydrogen chloride) | chlorination of the aromatic ring | -1.026 | -1.008 |
| N#Cc1cccc2cc([N+](=O)[O-])[nH]c12 + ClCl (chlorine) → N#Cc1ccc(Cl)c2cc([N+](=O)[O-])[nH]c12 + Cl (hydrogen chloride) | chlorination of the aromatic ring | -1.244 | -1.223 |
| N#Cc1cccc2cc([N+](=O)[O-])[nH]c12 + 3 [H][H] (hydrogen) → N#Cc1cccc2cc(N)[nH]c12 + 2 O (water) | reduction of the nitro group with hydrogen | -4.865 | -4.735 |